Calculated isomers (isolated molecules, 298.15 K, ±0.3 kcal/mol):

C16H29NO3Si:

isomer: enthalpy above the lowest of these (kcal/mol)
CO[C@@](C[Si](C)(C)C)(c1ccccc1)[C@H](CCO)[C@H](N)O: 2.9
CO[C@@](C[Si](C)(C)C)(c1ccccc1)[C@@H](CCO)[C@@H](N)O: 2.2
CO[C@@](C[Si](C)(C)C)(c1ccccc1)[C@@H](CCO)[C@H](N)O: 2.1
CO[C@@](C[Si](C)(C)C)(c1ccccc1)[C@H](CCO)[C@@H](N)O: 0.0

C7H12N4O4:

NCC(O)(O)OC/C(=N\O)c1ccn[nH]1: 3.6
NCC(O)(O)OC/C(=N/O)c1ccn[nH]1: 0.0